Vibrations, computed (gas phase, harmonic)

COC(C)(C)c1cc(C(C)(C)C)ccn1, C13H21NO

Harmonic vibrations (cm^-1): 22, 41, 84, 121, 140, 155, 186, 231, 235, 247, 265, 278, 282, 293, 308, 322, 324, 335, 366, 373, 387, 453, 465, 505, 531, 538, 572, 679, 712, 777, 781, 848, 859, 896, 932, 948, 950, 957, 964, 966, 990, 1013, 1019, 1048, 1054, 1120, 1123, 1135, 1174, 1185, 1192, 1221, 1236, 1247, 1267, 1277, 1287, 1322, 1330, 1396, 1399, 1400, 1411, 1430, 1434, 1475, 1484, 1487, 1487, 1491, 1494, 1501, 1502, 1507, 1511, 1513, 1517, 1525, 1528, 1601, 1645, 3010, 3030, 3030, 3034, 3042, 3050, 3076, 3105, 3106, 3110, 3112, 3116, 3119, 3126, 3129, 3132, 3133, 3152, 3166, 3199, 3216
Zero-point energy: 199.4 kcal/mol
Entropy at 298.15 K (vibrations below 60 cm^-1 counted as 60): 522.4 J/(mol K)
Rotational constants (GHz): 1.022, 0.388, 0.339

O=C(O)C[C@@H]1C=CCC[C@@H]1Oc1ccccc1, C14H16O3

Harmonic vibrations (cm^-1): 19, 42, 45, 52, 90, 122, 159, 183, 208, 254, 287, 330, 361, 404, 419, 427, 509, 513, 533, 553, 602, 624, 635, 642, 669, 687, 703, 763, 771, 818, 835, 846, 890, 899, 903, 952, 962, 978, 986, 993, 996, 1010, 1015, 1045, 1063, 1100, 1105, 1109, 1126, 1166, 1170, 1191, 1199, 1217, 1239, 1268, 1275, 1282, 1325, 1336, 1349, 1357, 1375, 1387, 1392, 1407, 1426, 1441, 1464, 1480, 1490, 1492, 1532, 1635, 1651, 1706, 1810, 3027, 3032, 3042, 3052, 3075, 3081, 3098, 3123, 3145, 3171, 3183, 3189, 3202, 3211, 3219, 3771
Zero-point energy: 172.9 kcal/mol
Entropy at 298.15 K (vibrations below 60 cm^-1 counted as 60): 515.3 J/(mol K)
Rotational constants (GHz): 0.599, 0.368, 0.273

O=C(O)C[C@@H]1C=CCC[C@H]1Oc1ccccc1, C14H16O3

Harmonic vibrations (cm^-1): 28, 40, 50, 58, 89, 109, 150, 192, 220, 245, 282, 301, 378, 390, 421, 426, 508, 516, 532, 538, 562, 602, 624, 650, 659, 702, 704, 751, 764, 827, 834, 859, 876, 900, 909, 924, 958, 978, 993, 996, 1014, 1030, 1046, 1069, 1085, 1095, 1107, 1123, 1137, 1155, 1170, 1193, 1202, 1222, 1238, 1262, 1275, 1287, 1325, 1331, 1338, 1348, 1359, 1376, 1398, 1409, 1425, 1435, 1467, 1486, 1491, 1506, 1532, 1635, 1651, 1701, 1815, 3003, 3016, 3041, 3048, 3053, 3072, 3098, 3104, 3160, 3182, 3183, 3190, 3204, 3211, 3218, 3771
Zero-point energy: 172.7 kcal/mol
Entropy at 298.15 K (vibrations below 60 cm^-1 counted as 60): 519.2 J/(mol K)
Rotational constants (GHz): 0.710, 0.272, 0.213

C=Cc1ncc(CC[C@@H](C)c2coc([Si](C)(C)C)c2)[nH]1, C16H24N2OSi

Harmonic vibrations (cm^-1): 16, 17, 21, 42, 58, 70, 77, 86, 92, 147, 149, 162, 163, 167, 171, 190, 194, 210, 232, 235, 256, 276, 310, 321, 352, 400, 424, 462, 495, 509, 530, 594, 609, 630, 641, 649, 677, 680, 683, 707, 710, 722, 770, 772, 775, 804, 829, 841, 856, 866, 867, 869, 903, 904, 932, 972, 982, 993, 1006, 1018, 1039, 1049, 1065, 1107, 1111, 1132, 1160, 1162, 1171, 1206, 1226, 1250, 1276, 1288, 1288, 1291, 1295, 1304, 1326, 1360, 1380, 1382, 1404, 1414, 1420, 1443, 1456, 1461, 1462, 1469, 1470, 1471, 1479, 1484, 1488, 1501, 1504, 1518, 1531, 1619, 1640, 1690, 3015, 3028, 3028, 3029, 3030, 3033, 3034, 3062, 3096, 3104, 3111, 3112, 3113, 3114, 3116, 3118, 3119, 3148, 3198, 3232, 3246, 3251, 3266, 3666
Zero-point energy: 231.8 kcal/mol
Entropy at 298.15 K (vibrations below 60 cm^-1 counted as 60): 670.6 J/(mol K)
Rotational constants (GHz): 0.721, 0.125, 0.118

O=C/C=C/[C@@H](O)C=O, C5H6O3

Harmonic vibrations (cm^-1): 55, 128, 138, 156, 239, 309, 316, 388, 445, 552, 652, 734, 819, 851, 991, 1009, 1016, 1026, 1135, 1198, 1243, 1253, 1318, 1353, 1391, 1418, 1430, 1693, 1755, 1780, 2918, 2962, 2986, 3138, 3215, 3718
Zero-point energy: 65.4 kcal/mol
Entropy at 298.15 K (vibrations below 60 cm^-1 counted as 60): 377.6 J/(mol K)
Rotational constants (GHz): 5.495, 0.877, 0.839

CCc1ccccc1OCc1cccc(CCN)c1, C17H21NO

Harmonic vibrations (cm^-1): 13, 37, 50, 59, 74, 85, 113, 132, 147, 157, 220, 230, 260, 283, 308, 314, 336, 375, 392, 436, 442, 469, 498, 514, 550, 558, 582, 600, 670, 718, 731, 742, 759, 784, 790, 815, 831, 861, 868, 877, 898, 928, 936, 954, 958, 987, 992, 994, 1014, 1018, 1028, 1052, 1056, 1075, 1096, 1116, 1121, 1143, 1163, 1172, 1183, 1194, 1211, 1213, 1242, 1273, 1278, 1284, 1306, 1334, 1343, 1344, 1352, 1366, 1366, 1394, 1409, 1421, 1479, 1484, 1486, 1493, 1504, 1506, 1514, 1516, 1526, 1529, 1629, 1638, 1649, 1654, 1656, 2973, 3038, 3044, 3047, 3049, 3074, 3092, 3098, 3114, 3120, 3128, 3167, 3167, 3168, 3175, 3184, 3194, 3198, 3208, 3493, 3580
Zero-point energy: 216.5 kcal/mol
Entropy at 298.15 K (vibrations below 60 cm^-1 counted as 60): 571.6 J/(mol K)
Rotational constants (GHz): 0.478, 0.345, 0.266